A relaxed molecule, computed positions (Å). Atoms in the order of the SMILES, hydrogens last

atom x y z
C1 0.936 -2.366 2.357
C2 0.441 -1.220 1.522
C3 -0.767 -1.296 0.834
C4 -1.230 -0.221 0.082
C5 -0.494 0.956 0.001
C6 -0.958 2.096 -0.856
O7 -0.286 2.145 -2.117
Si8 0.018 0.882 -3.082
F9 -1.338 0.127 -3.432
C10 0.719 1.038 0.687
C11 1.179 -0.036 1.434
H12 0.794 -2.160 3.419
H13 1.999 -2.537 2.196
H14 0.401 -3.283 2.121
H15 -1.352 -2.205 0.887
H16 -2.168 -0.302 -0.454
H17 -2.032 2.021 -1.034
H18 -0.756 3.050 -0.371
H19 0.899 -0.120 -2.467
H20 0.571 1.444 -4.316
H21 1.304 1.946 0.627
H22 2.122 0.042 1.961

Bonds of each atom but hydrogen, with their lengths:
C1: C2 1.502, H12 1.091, H13 1.089, H14 1.088
C2: C1 1.502, C3 1.392, C11 1.398
C3: C2 1.392, C4 1.391, H15 1.082
C4: C3 1.391, C5 1.391, H16 1.083
C5: C4 1.391, C6 1.500, C10 1.396
C6: C5 1.500, O7 1.430, H17 1.091, H18 1.089
O7: C6 1.430, Si8 1.618
Si8: O7 1.618, F9 1.591, H19 1.469, H20 1.464
F9: Si8 1.591
C10: C5 1.396, C11 1.387, H21 1.082
C11: C2 1.398, C10 1.387, H22 1.083

Aromatic bonds: C2:C3, C2:C11, C3:C4, C4:C5, C5:C10, C10:C11

SMILES: Cc1ccc(CO[SiH2]F)cc1